Isomers (computed, isolated molecules, 298.15 K)

C12H15NO (±1 kJ/mol)

| isomer | ΔH relative to the lowest isomer listed (kJ/mol) |
| --- | --- |
| CCC/C=C/c1cccc(C(N)=O)c1 | 0.0 |
| CCC/C=C\c1cccc(C(N)=O)c1 | 5.5 |

C8H14OSi (±1.9 kJ/mol)

| isomer | ΔH relative to the lowest isomer listed (kJ/mol) |
| --- | --- |
| C[Si](C)(C)/C=C/C=C/C=O | 0.0 |
| C#C/C=C(\O)C[Si](C)(C)C | 63.3 |
| O=C(/C=C/C1CCC1)C[SiH3] | 135.1 |
| OCC/C=C/C=C/C=C/[SiH3] | 158.5 |
| O=C[C@H]([SiH3])/C=C/C1CCC1 | 168.9 |
| COC/C=C/C=C/C=C/[SiH3] | 205.8 |

C13H17N3O3 (±3 kJ/mol)

| isomer | ΔH relative to the lowest isomer listed (kJ/mol) |
| --- | --- |
| NC(=O)[C@H]1CCC[C@@H]1NC(=O)c1ccc(N)c(O)c1 | 0.0 |
| COC(=O)[C@H]1C[C@H]2C[C@H]2[C@H]1CNC(=O)c1ccn[nH]1 | 208.2 |
| C#Cc1ocnc1CN[C@H]1CNC[C@@H](O)[C@H]1C(C)=O | 390.6 |
| CCOc1nnnc2c1C[C@H]2C(=O)[C@@H]1CCCCO1 | 481.9 |
| C#C[C@H]1COCC[C@H]([C@H](NN)C(=O)c2cnoc2)C1 | 622.3 |

C17H33NOS2 (±1.3 kJ/mol)

| isomer | ΔH relative to the lowest isomer listed (kJ/mol) |
| --- | --- |
| CS[C@H]1C[C@H](C[C@@H](O)SCN(C)C)C[C@@H]2CCCCC[C@H]21 | 0.0 |
| CS[C@H]1C[C@H](C[C@H](O)SCN(C)C)C[C@@H]2CCCCC[C@@H]21 | 7.9 |
| CS[C@H]1C[C@H](C[C@H](O)SCN(C)C)C[C@H]2CCCCC[C@H]21 | 15.4 |
| CS[C@H]1C[C@H](C[C@@H](O)SCN(C)C)C[C@H]2CCCCC[C@H]21 | 27.1 |

C9H9F3O2 (±3 kJ/mol)

| isomer | ΔH relative to the lowest isomer listed (kJ/mol) |
| --- | --- |
| CC(O)(O)c1ccc(C(F)(F)F)cc1 | 0.0 |
| O[C@H](COC(F)(F)F)c1ccccc1 | 44.2 |
| O[C@H](CC(F)(F)F)Oc1ccccc1 | 46.2 |
| OC(O)(Cc1ccc(F)cc1)C(F)F | 51.0 |

C10H10FNO (±2 kJ/mol)

| isomer | ΔH relative to the lowest isomer listed (kJ/mol) |
| --- | --- |
| C=CO[C@H](F)/C=C/c1ccncc1 | 0.0 |
| Fc1ccc(/C=N/C[C@H]2CO2)cc1 | 25.6 |

C14H16F3N3O3 (±1.4 kJ/mol)

| isomer | ΔH relative to the lowest isomer listed (kJ/mol) |
| --- | --- |
| C[C@H](NC(=O)[C@H]1CC[C@H]2CO[C@H]2O1)c1cnnc(C(F)(F)F)c1 | 0.0 |
| C[C@H](NC(=O)[C@H]1CC[C@@H]2CO[C@@H]2O1)c1cnnc(C(F)(F)F)c1 | 13.9 |
| C[C@H](NC(=O)[C@H]1CC[C@@H]2CO[C@H]2O1)c1cnnc(C(F)(F)F)c1 | 78.3 |
| C[C@H](NC(=O)[C@H]1CC[C@H]2CO[C@@H]2O1)c1cnnc(C(F)(F)F)c1 | 81.4 |

C6H8O2 (±1.5 kJ/mol)

| isomer | ΔH relative to the lowest isomer listed (kJ/mol) |
| --- | --- |
| O=C(O)C1=CCCC1 | 0.0 |
| CC(=O)/C=C/CC=O | 104.0 |
| C#CCCOC(C)=O | 159.4 |
| C=COCC(=C)C=O | 193.8 |
| C=CCC(=O)[C@H]1CO1 | 219.8 |